Arch cut from silicon, H40Si25, heated, 1.5 ps at each temperature, computed

| temperature (K) | bonds left from before heating | pieces | outcome |
| --- | --- | --- | --- |
| 300 | 100% | 1 | bends but holds |
| 700 | 100% | 1 | holds its shape |
| 1100 | 100% | 1 | holds its shape |
| 1600 | 100% | 1 | holds its shape |
| 2200 | 100% | 1 | bends but holds |

---

Gate cut from diamond, C44H62, heated, 1.5 ps at each temperature

temperature (K),bonds left from before heating,pieces,outcome
300,100%,1,holds its shape
700,100%,1,holds its shape
1100,100%,1,holds its shape
1600,100%,1,holds its shape
2200,100%,1,bends but holds

---

Stool cut from lithium fluoride, Li17F17

Root-mean-square spreads of the atoms along three axes (Å): as cut 2.8 × 2.7 × 2.2, relaxed 2.2 × 2.0 × 1.5

Energy released: 20.2 eV, ±2%

As cut (Å):
F -1.98 -3.94 -3.93
Li -1.93 -3.92 -1.97
F -1.97 -3.94 0.03
F -1.95 -1.94 -1.97
Li -1.99 -1.95 0.02
F -1.98 -1.95 1.95
Li -1.95 -0.00 1.93
Li -1.96 2.01 -3.94
F -1.94 1.96 -1.98
Li -1.92 1.93 -0.03
F -1.97 1.98 1.96
F -1.96 3.91 -3.93
Li -1.97 3.92 -1.95
F -1.96 3.92 0.01
Li -0.01 -1.96 1.98
F 0.01 -0.01 1.95
Li 0.02 1.98 1.93
F 1.98 -1.99 1.97
Li 1.93 0.02 2.00
F 1.97 1.93 1.93
Li 3.92 -3.95 -3.92
F 3.93 -3.95 -1.96
Li 3.94 -3.90 0.03
F 3.91 -1.93 -3.92
Li 3.88 -1.97 -1.94
F 3.93 -1.94 -0.02
Li 3.95 -1.99 1.99
F 3.89 1.93 -3.91
Li 3.91 1.95 -1.96
F 3.90 1.95 -0.03
Li 3.93 1.95 1.96
Li 3.91 3.94 -3.96
F 3.94 3.92 -1.93
Li 3.91 3.89 0.02

Relaxed (Å):
F 1.72 -2.92 -2.91
Li 0.27 -2.39 -2.04
F 0.56 -1.85 -0.33
F -1.31 -1.57 -2.20
Li -1.08 -0.81 -0.50
F -1.39 -0.97 1.31
Li -1.27 0.37 2.45
Li -1.61 0.04 -2.79
F -1.32 0.95 -1.19
Li -1.17 2.30 0.05
F -0.91 2.01 1.75
F -0.90 1.22 -3.87
Li -0.64 2.34 -2.41
F -0.51 3.54 -1.02
Li 0.09 -1.93 1.42
F 0.08 0.38 3.62
Li 0.58 1.89 2.73
F 1.70 -1.64 2.08
Li 1.68 -0.22 3.10
F 2.23 1.32 2.32
Li 2.69 -1.52 -3.54
F 4.24 -1.96 -2.79
Li 3.23 -3.30 -2.02
F 3.13 -0.06 -0.46
Li 4.25 -1.33 -1.14
F 3.52 -2.77 -0.36
Li 2.29 -1.66 0.35
F 2.08 0.10 -3.37
Li 2.38 1.20 -1.86
F 2.50 2.54 -0.53
Li 2.90 1.35 0.69
Li 0.87 1.23 -4.01
F 1.19 2.50 -2.80
Li 1.25 3.50 -1.30